**Reaction energies, calculated (isolated molecules, 298.15 K, ±0.02 to 0.05 eV)**

| reaction | heat of reaction (eV) | Gibbs energy of reaction (eV) |
| --- | --- | --- |
| NC(=O)C=CCl + water, O -> NC(=O)CC(O)Cl | -0.725 | -0.178 |
| N#Cc1cnc2c(n1)CCN(C(F)(F)F)C2(C(=O)O)C(=O)O + chlorine, ClCl -> N#Cc1cnc2c(n1)C(Cl)CN(C(F)(F)F)C2(C(=O)O)C(=O)O + hydrogen chloride, Cl | -1.136 | -1.105 |
| O=P(O)(O)OC=Cc1ccc(Cl)cc1 + hydrogen chloride, Cl -> O=P(O)(O)OCC(Cl)c1ccc(Cl)cc1 | -0.545 | -0.058 |
| OC1COC(Cl)C1 -> OC1C=COC1 + hydrogen chloride, Cl | 0.660 | 0.188 |